Vibrations, computed (isolated molecules, harmonic)

Fc1cncc2c1[C@@H](F)CCC2, C9H9F2N:

Harmonic vibrations (cm^-1): 80, 102, 192, 212, 238, 273, 363, 373, 459, 463, 497, 549, 569, 600, 631, 706, 767, 832, 855, 891, 903, 919, 955, 970, 1016, 1071, 1099, 1108, 1165, 1180, 1205, 1231, 1257, 1278, 1299, 1306, 1360, 1380, 1384, 1390, 1406, 1458, 1476, 1487, 1504, 1520, 1622, 1651, 3021, 3037, 3054, 3085, 3091, 3104, 3106, 3163, 3194
Zero-point energy: 104.5 kcal/mol
Entropy at 298.15 K (vibrations below 60 cm^-1 counted as 60): 398.1 J/(mol K)
Rotational constants (GHz): 1.397, 0.945, 0.609

CC(C)(C)[C@@H]1N[C@H]1c1ccc([N+](=O)[O-])cc1, C12H16N2O2:

Harmonic vibrations (cm^-1): 20, 38, 45, 59, 92, 147, 179, 218, 232, 265, 274, 287, 292, 336, 361, 366, 404, 419, 460, 480, 503, 532, 543, 637, 670, 702, 739, 773, 811, 848, 862, 870, 883, 906, 949, 950, 960, 968, 985, 1005, 1005, 1034, 1040, 1062, 1115, 1124, 1133, 1154, 1184, 1198, 1229, 1247, 1260, 1283, 1315, 1326, 1345, 1379, 1386, 1403, 1406, 1428, 1438, 1479, 1488, 1491, 1492, 1511, 1517, 1526, 1538, 1582, 1651, 1654, 3026, 3028, 3033, 3102, 3104, 3106, 3107, 3109, 3112, 3114, 3157, 3181, 3203, 3232, 3234, 3515
Zero-point energy: 167.1 kcal/mol
Entropy at 298.15 K (vibrations below 60 cm^-1 counted as 60): 519.7 J/(mol K)
Rotational constants (GHz): 1.567, 0.206, 0.199

COCC(=O)/C=C/[C@@H](O)Cc1ccccc1, C13H16O3:

Harmonic vibrations (cm^-1): 27, 31, 50, 59, 75, 95, 112, 124, 169, 191, 221, 261, 302, 320, 347, 366, 383, 411, 418, 473, 507, 537, 564, 607, 629, 651, 712, 760, 838, 848, 862, 873, 910, 935, 964, 989, 1006, 1019, 1020, 1021, 1033, 1050, 1075, 1089, 1115, 1139, 1172, 1175, 1187, 1200, 1217, 1230, 1232, 1264, 1287, 1304, 1316, 1331, 1343, 1363, 1369, 1391, 1409, 1466, 1486, 1486, 1495, 1501, 1515, 1534, 1632, 1654, 1687, 1753, 3002, 3010, 3024, 3051, 3066, 3091, 3103, 3145, 3154, 3166, 3172, 3185, 3185, 3195, 3206, 3833
Zero-point energy: 166.9 kcal/mol
Entropy at 298.15 K (vibrations below 60 cm^-1 counted as 60): 541.1 J/(mol K)
Rotational constants (GHz): 0.564, 0.449, 0.296

COCC(=O)/C=C\[C@@H](O)Cc1ccccc1, C13H16O3:

Harmonic vibrations (cm^-1): 22, 29, 39, 57, 85, 103, 116, 150, 156, 205, 246, 259, 322, 352, 367, 387, 392, 414, 438, 484, 508, 520, 596, 626, 628, 714, 716, 756, 775, 826, 857, 867, 887, 939, 965, 993, 1008, 1012, 1018, 1026, 1034, 1050, 1056, 1095, 1105, 1143, 1172, 1186, 1194, 1199, 1210, 1231, 1233, 1235, 1281, 1307, 1309, 1332, 1355, 1370, 1370, 1396, 1461, 1470, 1478, 1488, 1488, 1504, 1514, 1532, 1631, 1653, 1665, 1736, 3003, 3025, 3048, 3059, 3064, 3089, 3116, 3149, 3161, 3171, 3172, 3186, 3195, 3199, 3206, 3804
Zero-point energy: 167.2 kcal/mol
Entropy at 298.15 K (vibrations below 60 cm^-1 counted as 60): 535.4 J/(mol K)
Rotational constants (GHz): 1.317, 0.221, 0.202

C=CCCC(=O)C(=O)CN, C7H11NO2:

Harmonic vibrations (cm^-1): 30, 45, 68, 76, 89, 128, 186, 217, 269, 312, 343, 356, 437, 522, 576, 648, 720, 764, 810, 887, 920, 935, 939, 957, 994, 1023, 1081, 1113, 1151, 1170, 1207, 1226, 1308, 1309, 1330, 1384, 1388, 1411, 1450, 1452, 1463, 1492, 1678, 1697, 1760, 1771, 3040, 3048, 3055, 3074, 3095, 3100, 3139, 3148, 3238, 3509, 3586
Zero-point energy: 108.8 kcal/mol
Entropy at 298.15 K (vibrations below 60 cm^-1 counted as 60): 454.6 J/(mol K)
Rotational constants (GHz): 4.086, 0.504, 0.462